Enthalpies of isomers of C4H6N2O4S (calculated, isolated molecules, 298.15 K, ±0.2 kcal/mol)

{"isomer": "CS(=O)(=O)/C=C/C=N/[N+](=O)[O-]", "delta_h_relative_to_the_lowest_isomer_listed_kcal_per_mol": 0.0}
{"isomer": "CS(=O)(=O)/C=C/C=N\\[N+](=O)[O-]", "delta_h_relative_to_the_lowest_isomer_listed_kcal_per_mol": 1.6}
{"isomer": "CS(=O)(=O)/C=C\\C=N\\[N+](=O)[O-]", "delta_h_relative_to_the_lowest_isomer_listed_kcal_per_mol": 1.6}
{"isomer": "CS(=O)(=O)/C=C\\C=N/[N+](=O)[O-]", "delta_h_relative_to_the_lowest_isomer_listed_kcal_per_mol": 3.2}